# Geometry and vibrations (calculated, isolated molecules, Å, at the energy minimum)

## O=[N+]([O-])C/C=N\O, C2H4N2O3

Frequencies (harmonic, cm-1): 35, 48, 186, 276, 397, 468, 511, 594, 664, 772, 831, 930, 967, 1004, 1110, 1229, 1291, 1340, 1391, 1413, 1460, 1619, 1712, 3089, 3161, 3226, 3844
Zero-point energy: 2.081 eV
Entropy at 298.15 K (vibrations below 60 cm^-1 counted as 60): 352.6 J/(mol K)
Rotational constants (GHz): 7.632, 1.419, 1.238

11
O=[N+]([O-])C/C=N\O
H 0.54 -1.08 0.65
H -1.04 -0.88 -0.11
H 1.14 -0.82 -2.83
C 0.34 0.75 -0.45
N -0.76 0.16 1.68
C -0.23 -0.35 0.38
H 0.36 1.76 -0.08
O 0.74 -0.80 -1.96
O -1.74 -0.40 2.13
N 0.82 0.56 -1.62
O -0.17 1.09 2.21

## O=[N+]([O-])c1ccc(/C(CC2CC2)=N\O)cc1, C11H12N2O3

Frequencies (harmonic, cm-1): 25, 31, 55, 59, 67, 119, 142, 197, 245, 273, 291, 321, 368, 395, 409, 414, 435, 486, 526, 579, 611, 647, 668, 716, 758, 781, 783, 814, 844, 851, 869, 879, 903, 955, 983, 987, 998, 1006, 1035, 1051, 1079, 1092, 1123, 1133, 1139, 1153, 1200, 1203, 1225, 1263, 1303, 1320, 1337, 1342, 1386, 1389, 1424, 1439, 1473, 1480, 1520, 1534, 1585, 1647, 1652, 1694, 3036, 3098, 3142, 3148, 3164, 3197, 3221, 3230, 3236, 3238, 3242, 3843
Zero-point energy: 5.983 eV
Entropy at 298.15 K (vibrations below 60 cm^-1 counted as 60): 511.6 J/(mol K)
Rotational constants (GHz): 0.936, 0.274, 0.245

28
O=[N+]([O-])c1ccc(/C(CC2CC2)=N\O)cc1
C -1.10 -1.80 -1.79
H 2.91 0.76 0.83
H 1.00 -1.46 -1.58
H -1.04 -2.20 -2.79
O -4.61 -1.99 -1.32
C 1.15 2.86 0.94
C 0.03 -1.38 -1.10
C -1.33 -0.77 0.79
N -3.54 -2.11 -1.89
C 2.13 3.13 -0.17
H 0.24 3.43 0.95
N 1.50 -0.73 2.08
C -2.47 -1.16 0.11
C 2.06 0.56 0.18
C 1.15 -0.40 0.89
H 1.55 2.61 1.91
C -0.07 -0.88 0.19
H -3.45 -1.09 0.55
H 3.19 3.07 0.07
H 1.03 -1.80 3.52
C 1.35 1.85 -0.16
H 2.44 0.10 -0.73
O -3.39 -2.56 -3.02
H -1.41 -0.38 1.80
C -2.33 -1.68 -1.17
O 0.60 -1.63 2.68
H 0.55 1.77 -0.88
H 1.88 3.88 -0.90